Enthalpies of homolysis of CS(=O)(=O)c1c[nH]cn1 (computed, gas phase, 298.15 K, machine-learned potential, ±0.5 kcal/mol)

{"bond": "C-H", "radicals_formed": "CS(=O)(=O)c1[c][nH]cn1 + [H]", "enthalpy_of_homolysis_kcal_per_mol": 122.6}
{"bond": "C-H", "radicals_formed": "CS(=O)(=O)c1c[nH][c]n1 + [H]", "enthalpy_of_homolysis_kcal_per_mol": 115.7}
{"bond": "C-H", "radicals_formed": "[CH2]S(=O)(=O)c1c[nH]cn1 + [H]", "enthalpy_of_homolysis_kcal_per_mol": 102.7}
{"bond": "N-H", "radicals_formed": "CS(=O)(=O)C1=C[N]C=N1 + [H]", "enthalpy_of_homolysis_kcal_per_mol": 97.7}
{"bond": "C-S", "radicals_formed": "C[S](=O)=O + [c]1c[nH]cn1", "enthalpy_of_homolysis_kcal_per_mol": 85.1}
{"bond": "C-S", "radicals_formed": "[CH3] + O=[S](=O)c1c[nH]cn1", "enthalpy_of_homolysis_kcal_per_mol": 71.5}